**Conformers (computed, isolated molecules, atoms numbered as in the SMILES, hydrogens last, ±0.4 kJ/mol)**

CC(=O)O[C@@H](CN)C[S@@](C)=O:

| conformer | shape | ΔE (kJ/mol) |
| --- | --- | --- |
| 1 | C1-C2-O4-C5 -179°; C2-O4-C5-C6 156°; O4-C5-C6-N7 -163°; C5-C6-N7-H18 -78°; O4-C5-C8-S9 175°; hydrogen bond N7-H···O11 1.98 Å | 0.00 |
| 2 | C1-C2-O4-C5 -179°; C2-O4-C5-C6 161°; O4-C5-C6-N7 -63°; C5-C6-N7-H18 -66°; O4-C5-C8-S9 155° | 1.59 |
| 3 | C1-C2-O4-C5 179°; C2-O4-C5-C6 84°; O4-C5-C6-N7 63°; C5-C6-N7-H18 173°; O4-C5-C8-S9 173° | 4.88 |
| 4 | C1-C2-O4-C5 -178°; C2-O4-C5-C6 84°; O4-C5-C6-N7 175°; C5-C6-N7-H18 -70°; O4-C5-C8-S9 -71°; hydrogen bond N7-H···O11 2.26 Å | 5.20 |
| 5 | C1-C2-O4-C5 177°; C2-O4-C5-C6 140°; O4-C5-C6-N7 -173°; C5-C6-N7-H18 -164°; O4-C5-C8-S9 63° | 5.90 |

CC(=O)O[C@@H](CN)C[S@](C)=O:

| conformer | shape | ΔE (kJ/mol) |
| --- | --- | --- |
| 1 | C1-C2-O4-C5 170°; C2-O4-C5-C6 166°; O4-C5-C6-N7 -175°; C5-C6-N7-H18 75°; O4-C5-C8-S9 -43° | 0.00 |
| 2 | C1-C2-O4-C5 -179°; C2-O4-C5-C6 160°; O4-C5-C6-N7 -63°; C5-C6-N7-H18 53°; O4-C5-C8-S9 163° | 2.85 |
| 3 | C1-C2-O4-C5 179°; C2-O4-C5-C6 86°; O4-C5-C6-N7 59°; C5-C6-N7-H18 167°; O4-C5-C8-S9 154° | 5.43 |
| 4 | C1-C2-O4-C5 178°; C2-O4-C5-C6 83°; O4-C5-C6-N7 -171°; C5-C6-N7-H18 -61°; O4-C5-C8-S9 71° | 6.15 |
| 5 | C1-C2-O4-C5 171°; C2-O4-C5-C6 164°; O4-C5-C6-N7 57°; C5-C6-N7-H18 63°; O4-C5-C8-S9 -41° | 6.81 |

CC(=O)O[C@@H](CN)C[N+](=O)[O-]:

| conformer | shape | ΔE (kJ/mol) |
| --- | --- | --- |
| 1 | C1-C2-O4-C5 176°; C2-O4-C5-C6 85°; O4-C5-C6-N7 -175°; C5-C6-N7-H18 76°; O4-C5-C8-N9 64° | 0.00 |
| 2 | C1-C2-O4-C5 173°; C2-O4-C5-C6 163°; O4-C5-C6-N7 -176°; C5-C6-N7-H18 89°; O4-C5-C8-N9 -48° | 0.56 |
| 3 | C1-C2-O4-C5 180°; C2-O4-C5-C6 82°; O4-C5-C6-N7 172°; C5-C6-N7-H18 -93°; O4-C5-C8-N9 -63° | 1.74 |
| 4 | C1-C2-O4-C5 177°; C2-O4-C5-C6 163°; O4-C5-C6-N7 -64°; C5-C6-N7-H18 69°; O4-C5-C8-N9 -54° | 2.36 |

CC(=O)O[C@@H](CN)Cc1ccc(C(F)(F)F)cc1:

| conformer | shape | ΔE (kJ/mol) |
| --- | --- | --- |
| 1 | C1-C2-O4-C5 179°; C2-O4-C5-C6 155°; O4-C5-C6-N7 64°; C5-C6-N7-H25 177°; O4-C5-C8-C9 175° | 0.00 |
| 2 | C1-C2-O4-C5 179°; C2-O4-C5-C6 87°; O4-C5-C6-N7 64°; C5-C6-N7-H25 -65°; O4-C5-C8-C9 178° | 3.76 |
| 3 | C1-C2-O4-C5 177°; C2-O4-C5-C6 84°; O4-C5-C6-N7 -170°; C5-C6-N7-H25 78°; O4-C5-C8-C9 66° | 4.51 |
| 4 | C1-C2-O4-C5 -179°; C2-O4-C5-C6 160°; O4-C5-C6-N7 -63°; C5-C6-N7-H25 67°; O4-C5-C8-C9 -52° | 6.59 |
| 5 | C1-C2-O4-C5 176°; C2-O4-C5-C6 89°; O4-C5-C6-N7 61°; C5-C6-N7-H25 65°; O4-C5-C8-C9 65° | 7.87 |

CC(=O)OC[C@@H](C)CN:

| conformer | shape | ΔE (kJ/mol) |
| --- | --- | --- |
| 1 | C1-C2-O4-C5 179°; C2-O4-C5-C6 -101°; O4-C5-C6-C7 -57°; C5-C6-C8-N9 61°; C6-C8-N9-H21 -81°; hydrogen bond N9-H···O3 2.18 Å | 0.00 |
| 2 | C1-C2-O4-C5 -179°; C2-O4-C5-C6 101°; O4-C5-C6-C7 170°; C5-C6-C8-N9 -62°; C6-C8-N9-H21 -159°; hydrogen bond N9-H···O3 2.18 Å | 0.53 |
| 3 | C1-C2-O4-C5 -179°; C2-O4-C5-C6 -83°; O4-C5-C6-C7 174°; C5-C6-C8-N9 -64°; C6-C8-N9-H21 164° | 5.63 |
| 4 | C1-C2-O4-C5 179°; C2-O4-C5-C6 178°; O4-C5-C6-C7 -61°; C5-C6-C8-N9 60°; C6-C8-N9-H21 -171° | 6.46 |
| 5 | C1-C2-O4-C5 -179°; C2-O4-C5-C6 178°; O4-C5-C6-C7 -65°; C5-C6-C8-N9 56°; C6-C8-N9-H21 -79° | 7.24 |

CC(=O)OC[C@@H](CN)[S@](C)=O:

| conformer | shape | ΔE (kJ/mol) |
| --- | --- | --- |
| 1 | C1-C2-O4-C5 -179°; C2-O4-C5-C6 81°; O4-C5-C6-C7 74°; C5-C6-C7-N8 -169°; C6-C7-N8-H20 172° | 0.00 |
| 2 | C1-C2-O4-C5 -179°; C2-O4-C5-C6 -78°; O4-C5-C6-C7 153°; C5-C6-C7-N8 -176°; C6-C7-N8-H20 169° | 0.86 |
| 3 | C1-C2-O4-C5 -176°; C2-O4-C5-C6 98°; O4-C5-C6-C7 171°; C5-C6-C7-N8 -73°; C6-C7-N8-H20 170° | 1.15 |
| 4 | C1-C2-O4-C5 -179°; C2-O4-C5-C6 98°; O4-C5-C6-C7 -61°; C5-C6-C7-N8 -67°; C6-C7-N8-H20 83°; hydrogen bond N8-H···O3 2.22 Å | 1.18 |
| 5 | C1-C2-O4-C5 -176°; C2-O4-C5-C6 77°; O4-C5-C6-C7 73°; C5-C6-C7-N8 -69°; C6-C7-N8-H20 66° | 3.51 |